## Calculated isomers (gas phase, 298.15 K, ±3 kJ/mol)

### C5H11FN2O2

| isomer | enthalpy above the lowest of these (kJ/mol) |
| --- | --- |
| CN(C)COC(=O)NCF | 0.0 |
| CN(C)CNC(=O)OCF | 6.3 |
| CN(C)[C@@H](NCF)C(=O)O | 17.9 |
| CN(C)COC(=O)[C@@H](N)F | 29.0 |
| CN(C)[C@@H](N)C(=O)OCF | 49.6 |
| CN(C)N[C@@H](CF)C(=O)O | 97.6 |

### C17H17N3S

| isomer | enthalpy above the lowest of these (kJ/mol) |
| --- | --- |
| c1ccc2c(NC[C@@H]3CCc4ccncc4C3)snc2c1 | 0.0 |
| N#CCN1CSC[C@@H](/C=C/c2cc3ccccc3cn2)C1 | 73.5 |